# Bond strengths, calculated (gas phase, 298.15 K, machine-learned potential, ±0.5 kcal/mol)

## CC(=O)c1ccccc1C#N

| bond | radicals formed | bond dissociation enthalpy (kcal/mol) |
| --- | --- | --- |
| C-C | [CH3] + N#Cc1ccccc1[C]=O | 84.9 |
| C-H | [CH2]C(=O)c1ccccc1C#N + [H] | 95.6 |
| C-C | C[C]=O + N#Cc1[c]cccc1 | 96.2 |
| C-H | CC(=O)c1c[c]ccc1C#N + [H] | 113.2 |
| C-H | CC(=O)c1[c]cccc1C#N + [H] | 113.3 |
| C-H | CC(=O)c1cc[c]cc1C#N + [H] | 113.6 |
| C-H | CC(=O)c1ccc[c]c1C#N + [H] | 114.5 |
| C-C | CC(=O)c1[c]cccc1 + [C]#N | 129.4 |

## OCCC1(CCO)CC1

| bond | radicals formed | bond dissociation enthalpy (kcal/mol) |
| --- | --- | --- |
| C-C | [CH2]O + [CH2]C1(CCO)CC1 | 85.1 |
| C-H | O[CH]CC1(CCO)CC1 + [H] | 92.9 |
| C-O | [OH] + [CH2]CC1(CCO)CC1 | 94.6 |
| C-C | [CH2]CO + OCC[C]1CC1 | 97.3 |
| C-H | OC[CH]C1(CCO)CC1 + [H] | 97.7 |
| O-H | [O]CCC1(CCO)CC1 + [H] | 106.7 |
| C-H | OCCC1(CCO)[CH]C1 + [H] | 108.8 |

## CN(C)COCO

| bond | radicals formed | bond dissociation enthalpy (kcal/mol) |
| --- | --- | --- |
| C-N | [CH3] + C[N]COCO | 80.4 |
| C-O | [CH2]N(C)C + [O]CO | 81.6 |
| C-N | C[N]C + [CH2]OCO | 82.4 |
| C-O | CN(C)C[O] + [CH2]O | 89.9 |
| C-H | [CH2]N(C)COCO + [H] | 95.0 |
| C-H | CN(C)[CH]OCO + [H] | 95.0 |
| C-H | CN(C)CO[CH]O + [H] | 95.1 |
| C-O | [CH2]OCN(C)C + [OH] | 98.6 |
| O-H | CN(C)COC[O] + [H] | 106.4 |

## CC(=O)NC1CCCCC1NC(C)=O

| bond | radicals formed | bond dissociation enthalpy (kcal/mol) |
| --- | --- | --- |
| C-C | [CH3] + CC(=O)NC1CCCCC1N[C]=O | 88.7 |
| C-H | CC(=O)N[C]1CCCCC1NC(C)=O + [H] | 95.4 |
| C-H | [CH2]C(=O)NC1CCCCC1NC(C)=O + [H] | 99.0 |
| C-H | CC(=O)NC1C[CH]CCC1NC(C)=O + [H] | 99.2 |
| C-H | CC(=O)NC1[CH]CCCC1NC(C)=O + [H] | 99.4 |
| C-N | C[C]=O + CC(=O)NC1CCCCC1[NH] | 100.1 |
| C-N | CC([NH])=O + CC(=O)NC1[CH]CCCC1 | 100.4 |
| N-H | CC(=O)[N]C1CCCCC1NC(C)=O + [H] | 108.3 |

## CC(=O)CCCCC#N

| bond | radicals formed | bond dissociation enthalpy (kcal/mol) |
| --- | --- | --- |
| C-C | [CH2]CCC(C)=O + [CH2]C#N | 84.5 |
| C-C | C[C]=O + [CH2]CCCC#N | 84.5 |
| C-C | [CH2]C(C)=O + [CH2]CCC#N | 85.3 |
| C-C | [CH3] + N#CCCCC[C]=O | 85.5 |
| C-C | [CH2]CC(C)=O + [CH2]CC#N | 91.7 |
| C-H | CC(=O)[CH]CCCC#N + [H] | 92.8 |
| C-H | CC(=O)CCC[CH]C#N + [H] | 92.9 |
| C-H | [CH2]C(=O)CCCCC#N + [H] | 96.8 |
| C-H | CC(=O)C[CH]CCC#N + [H] | 99.1 |
| C-H | CC(=O)CC[CH]CC#N + [H] | 99.5 |
| C-C | [CH2]CCCC(C)=O + [C]#N | 122.2 |

## C#CCOC(=O)CCCO

| bond | radicals formed | bond dissociation enthalpy (kcal/mol) |
| --- | --- | --- |
| C-O | C#C[CH2] + [O]C(=O)CCCO | 75.2 |
| C-C | C#CCOC([CH2])=O + [CH2]CO | 87.5 |
| C-H | C#C[CH]OC(=O)CCCO + [H] | 87.7 |
| C-C | C#CCOC(=O)C[CH2] + [CH2]O | 87.8 |
| C-H | C#CCOC(=O)[CH]CCO + [H] | 94.3 |
| C-O | C#CCOC(=O)CC[CH2] + [OH] | 95.6 |
| C-C | C#CCO[C]=O + [CH2]CCO | 95.7 |
| C-H | C#CCOC(=O)CC[CH]O + [H] | 96.1 |
| C-H | C#CCOC(=O)C[CH]CO + [H] | 99.4 |
| C-O | C#CC[O] + O=[C]CCCO | 100.7 |
| O-H | C#CCOC(=O)CCC[O] + [H] | 105.2 |
| C-C | [C]#C + [CH2]OC(=O)CCCO | 121.3 |
| C-H | [C]#CCOC(=O)CCCO + [H] | 133.6 |

## O=C(C[N+](=O)[O-])Nc1ccccc1

| bond | radicals formed | bond dissociation enthalpy (kcal/mol) |
| --- | --- | --- |
| C-N | [CH2]C(=O)Nc1ccccc1 + O=[N+][O-] | 54.6 |
| C-C | O=[C]Nc1ccccc1 + [CH2][N+](=O)[O-] | 85.0 |
| C-N | O=[C]C[N+](=O)[O-] + [NH]c1ccccc1 | 86.7 |
| C-H | O=C([CH][N+](=O)[O-])Nc1ccccc1 + [H] | 95.3 |
| N-H | O=C(C[N+](=O)[O-])[N]c1ccccc1 + [H] | 97.9 |
| C-H | O=C(C[N+](=O)[O-])Nc1c[c]ccc1 + [H] | 112.8 |
| C-N | [NH]C(=O)C[N+](=O)[O-] + [c]1ccccc1 | 113.0 |
| C-H | O=C(C[N+](=O)[O-])Nc1cc[c]cc1 + [H] | 113.5 |
| C-H | O=C(C[N+](=O)[O-])Nc1[c]cccc1 + [H] | 113.6 |

## O=C(O)CC(=O)NCC(F)(F)F

| bond | radicals formed | bond dissociation enthalpy (kcal/mol) |
| --- | --- | --- |
| C-C | [CH2]C(=O)O + O=[C]NCC(F)(F)F | 85.5 |
| C-C | O=[C]O + [CH2]C(=O)NCC(F)(F)F | 89.6 |
| C-H | O=C(O)[CH]C(=O)NCC(F)(F)F + [H] | 93.2 |
| C-C | [CH2]NC(=O)CC(=O)O + F[C](F)F | 93.6 |
| C-H | O=C(O)CC(=O)N[CH]C(F)(F)F + [H] | 97.3 |
| C-N | [NH]C(=O)CC(=O)O + [CH2]C(F)(F)F | 99.5 |
| C-N | O=[C]CC(=O)O + [NH]CC(F)(F)F | 100.7 |
| N-H | O=C(O)CC(=O)[N]CC(F)(F)F + [H] | 110.1 |
| C-O | O=[C]CC(=O)NCC(F)(F)F + [OH] | 110.7 |
| O-H | [O]C(=O)CC(=O)NCC(F)(F)F + [H] | 112.3 |
| C-F | O=C(O)CC(=O)NC[C](F)F + [F] | 127.8 |